Bonds broken and formed, calculated (gas phase, 298.15 K, bond dissociation enthalpies in kJ/mol, machine-learned potential, ±1.9 kJ/mol):

O=C(CO)C1CO1 + Cl -> O=C(Cl)C1CO1 + CO; broken C-C in O=C(CO)C1CO1 351, Cl-H in Cl 431; formed C-Cl in O=C(Cl)C1CO1 349, C-H in CO 402; ΔH 782 - 751 = 31 kJ/mol

FC(F)C1C=CCC1 + Cl -> FC(F)C1(Cl)C=CCC1 + [H][H]; broken C-H in FC(F)C1C=CCC1 355, Cl-H in Cl 431; formed C-Cl in FC(F)C1(Cl)C=CCC1 290, H-H in [H][H] 435; ΔH 786 - 725 = 61 kJ/mol

CCCCC(C)O + O -> CC(O)CCCCO + [H][H]; broken C-H in CCCCC(C)O 424, O-H in O 496; formed C-O in CC(O)CCCCO 397, H-H in [H][H] 435; ΔH 920 - 832 = 88 kJ/mol